## Conformers, computed (isolated molecules, atoms numbered as in the SMILES, hydrogens last, machine-learned potential, ±0.1 kcal/mol)

### FC(F)[C@]12CCCC[C@H]1CSCC2

{"conformer": "1", "shape": "F1-C2-C4-C5 -60°; C2 on C4 equatorial; C13 on C4 axial; C10 on C9 equatorial; C2 on C4 axial; C5 on C4 equatorial; C8 on C9 axial", "relative_energy_kcal_per_mol": 0.00}
{"conformer": "2", "shape": "F1-C2-C4-C5 -62°; C2 on C4 axial; C13 on C4 equatorial; C10 on C9 axial; C2 on C4 equatorial; C5 on C4 axial; C8 on C9 equatorial", "relative_energy_kcal_per_mol": 0.03}
{"conformer": "3", "shape": "F1-C2-C4-C5 66°; C2 on C4 equatorial; C13 on C4 axial; C10 on C9 equatorial; C2 on C4 axial; C5 on C4 equatorial; C8 on C9 axial", "relative_energy_kcal_per_mol": 0.17}
{"conformer": "4", "shape": "F1-C2-C4-C5 -58°; C2 on C4 axial; C13 on C4 equatorial; C10 on C9 axial; C2 on C4 equatorial; C5 on C4 axial; C8 on C9 equatorial", "relative_energy_kcal_per_mol": 1.50}
{"conformer": "5", "shape": "F1-C2-C4-C5 -175°", "relative_energy_kcal_per_mol": 2.75}

### FC(F)[C@]12CCCC[C@H]1N[C@H]1NCCCC[C@@H]12

{"conformer": "1", "shape": "F1-C2-C4-C5 -51°; C2 on C4 axial; C17 on C4 equatorial; N10 on C9 axial", "relative_energy_kcal_per_mol": 0.00}
{"conformer": "2", "shape": "F1-C2-C4-C5 58°; C2 on C4 axial; C17 on C4 equatorial; N10 on C9 axial", "relative_energy_kcal_per_mol": 0.82}
{"conformer": "3", "shape": "F1-C2-C4-C5 64°", "relative_energy_kcal_per_mol": 2.07}
{"conformer": "4", "shape": "F1-C2-C4-C5 64°", "relative_energy_kcal_per_mol": 2.38}
{"conformer": "5", "shape": "F1-C2-C4-C5 180°", "relative_energy_kcal_per_mol": 2.68}